## Effects of one substituent, calculated (gas phase, 298.15 K, machine-learned potential, ±0.5 kcal/mol)

### Bond dissociation enthalpy

{"substituent": "dimethylphosphino", "molecule": "CP(C)NC(=O)NC=O", "product": "CP(C)[N]C(=O)NC=O + [H]", "bond_dissociation_enthalpy_kcal_per_mol": 92.7}
{"substituent": "4-(trifluoromethyl)phenyl", "molecule": "O=CNC(=O)Nc1ccc(C(F)(F)F)cc1", "product": "O=CNC(=O)[N]c1ccc(C(F)(F)F)cc1 + [H]", "bond_dissociation_enthalpy_kcal_per_mol": 99.4}
{"substituent": "cyclobutyl", "molecule": "O=CNC(=O)NC1CCC1", "product": "O=CNC(=O)[N]C1CCC1 + [H]", "bond_dissociation_enthalpy_kcal_per_mol": 107.5}
{"substituent": "ethyl", "molecule": "CCNC(=O)NC=O", "product": "CC[N]C(=O)NC=O + [H]", "bond_dissociation_enthalpy_kcal_per_mol": 108.5}
{"substituent": "2-oxopropyl", "molecule": "CC(=O)CNC(=O)NC=O", "product": "CC(=O)C[N]C(=O)NC=O + [H]", "bond_dissociation_enthalpy_kcal_per_mol": 108.8}
{"substituent": "H", "molecule": "NC(=O)NC=O", "product": "[NH]C(=O)NC=O + [H]", "bond_dissociation_enthalpy_kcal_per_mol": 114.3}

{"substituent": "methyl", "molecule": "Cc1cccc(OC(F)(F)F)c1", "product": "Cc1c[c]cc(OC(F)(F)F)c1 + [H]", "bond_dissociation_enthalpy_kcal_per_mol": 112.9}
{"substituent": "H", "molecule": "FC(F)(F)Oc1ccccc1", "product": "FC(F)(F)Oc1c[c]ccc1 + [H]", "bond_dissociation_enthalpy_kcal_per_mol": 113.1}
{"substituent": "methoxymethyl", "molecule": "COCc1cccc(OC(F)(F)F)c1", "product": "COCc1c[c]cc(OC(F)(F)F)c1 + [H]", "bond_dissociation_enthalpy_kcal_per_mol": 113.1}
{"substituent": "2-oxopropyl", "molecule": "CC(=O)Cc1cccc(OC(F)(F)F)c1", "product": "CC(=O)Cc1c[c]cc(OC(F)(F)F)c1 + [H]", "bond_dissociation_enthalpy_kcal_per_mol": 113.1}
{"substituent": "acetamido", "molecule": "CC(=O)Nc1cccc(OC(F)(F)F)c1", "product": "CC(=O)Nc1c[c]cc(OC(F)(F)F)c1 + [H]", "bond_dissociation_enthalpy_kcal_per_mol": 113.2}
{"substituent": "vinyl", "molecule": "C=Cc1cccc(OC(F)(F)F)c1", "product": "C=Cc1c[c]cc(OC(F)(F)F)c1 + [H]", "bond_dissociation_enthalpy_kcal_per_mol": 113.2}
{"substituent": "chloromethyl", "molecule": "FC(F)(F)Oc1cccc(CCl)c1", "product": "FC(F)(F)Oc1c[c]cc(CCl)c1 + [H]", "bond_dissociation_enthalpy_kcal_per_mol": 113.3}

### Deprotonation enthalpy

{"substituent": "nitro", "molecule": "CCCC(C)C[N+](=O)[O-]", "product": "CCCC(C)[CH-][N+](=O)[O-]", "deprotonation_enthalpy_kcal_per_mol": 355.2}
{"substituent": "formyl", "molecule": "CCCC(C)CC=O", "product": "CCCC(C)[CH-]C=O", "deprotonation_enthalpy_kcal_per_mol": 360.7}
{"substituent": "acetyl", "molecule": "CCCC(C)CC(C)=O", "product": "CCCC(C)[CH-]C(C)=O", "deprotonation_enthalpy_kcal_per_mol": 363.1}
{"substituent": "carboxy", "molecule": "CCCC(C)CC(=O)O", "product": "CCCC(C)[CH-]C(=O)O", "deprotonation_enthalpy_kcal_per_mol": 366.6}
{"substituent": "methylsulfonyl", "molecule": "CCCC(C)CS(C)(=O)=O", "product": "CCCC(C)[CH-]S(C)(=O)=O", "deprotonation_enthalpy_kcal_per_mol": 366.8}
{"substituent": "methoxycarbonyl", "molecule": "CCCC(C)CC(=O)OC", "product": "CCCC(C)[CH-]C(=O)OC", "deprotonation_enthalpy_kcal_per_mol": 368.8}
{"substituent": "carbamoyl", "molecule": "CCCC(C)CC(N)=O", "product": "CCCC(C)[CH-]C(N)=O", "deprotonation_enthalpy_kcal_per_mol": 371.5}
{"substituent": "cyano", "molecule": "CCCC(C)CC#N", "product": "CCCC(C)[CH-]C#N", "deprotonation_enthalpy_kcal_per_mol": 373.6}